## Geometry, calculated (gas phase, Å, at the energy minimum)

17
C5H7ClO4
H 1.6133 -2.6542 -0.2746
C 0.0321 1.2998 1.0032
H -0.6881 2.7699 2.3648
H 1.1833 1.7651 -0.7472
H -1.6667 2.5671 0.8972
O -1.1593 -1.0506 -0.4508
Cl 0.9657 -2.7543 -2.5314
H -0.1388 3.4333 0.8019
H -1.0956 -3.2050 -0.3746
O 0.9291 -0.2297 -0.6592
H -0.4771 1.2333 -1.0857
C 0.0259 -1.2029 -0.5931
C 0.6438 -2.5795 -0.7524
C 0.3976 1.0712 -0.4561
C -0.6511 2.6061 1.2931
O 0.2806 0.4736 1.8449
O -0.1948 -3.5432 -0.2801

Structure: CC(=O)COC(=O)[C@@H](O)Cl